**Isomers, computed (isolated molecules, 298.15 K, from a machine-learned potential, ±0.02 eV)**

C17H32N3O3P:

isomer	enthalpy above the lowest of these (eV)
CP(C)[C@@H]1CCCCN1C(=O)O[C@H]1CCC[C@@H](N[C@@H]2C[C@@H]2N)CO1	0.000
CP(C)[C@@H]1CCCCN1C(=O)O[C@@H]1CCC[C@H](N[C@@H]2C[C@H]2N)CO1	0.138
CP(C)[C@@H]1CCCCN1C(=O)O[C@@H]1CCC[C@@H](N[C@H]2C[C@H]2N)CO1	0.148
CP(C)[C@@H]1CCCCN1C(=O)O[C@@H]1CCC[C@H](N[C@H]2C[C@@H]2N)CO1	0.199

C6H6O4S:

isomer	enthalpy above the lowest of these (eV)
O=S(=O)(O)Oc1ccccc1 (sulfooxybenzene)	0.000
CS(=O)(=O)c1cocc1C=O	1.294
CS(=O)(=O)c1cc(=O)cco1	1.322
CC#CC(=O)C(=O)S(C)(=O)=O	2.838
C#CCC(=O)C(=O)S(C)(=O)=O	2.954

C4H8N2O3S:

isomer	enthalpy above the lowest of these (eV)
O=C(O)CNC(=O)NCS	0.000
NC(=O)CNC(=O)OCS	0.083
NC(=O)COC(=O)NCS	0.159
C[S@@](=O)C[C@H](N=O)C(N)=O	3.585
CSCN(C=O)C[N+](=O)[O-]	3.843
CSCOC(=N)C[N+](=O)[O-]	4.394
C/N=C(\C[S@@](C)=O)[N+](=O)[O-]	5.298
C/N=C(\C[N+](=O)[O-])[S@@](C)=O	5.322